# Reaction thermochemistry (computed, isolated molecules, 298.15 K, ±3 kJ/mol)

reaction: type; reaction enthalpy (kJ/mol)
FC(F)(F)CN=CCCc1ccccc1 + nitric acid, O[N+](=O)[O-] -> O=[N+]([O-])c1ccc(CCC=NCC(F)(F)F)cc1 + water, O: nitration of the aromatic ring with nitric acid; -132
FC(F)(F)CN=CCCc1ccccc1 + chlorine, ClCl -> FC(F)(F)CN=CCCc1ccccc1Cl + hydrogen chloride, Cl: chlorination of the aromatic ring; -126
FC(F)(F)CN=CCCc1ccccc1 + hydrogen, [H][H] -> FC(F)(F)CNCCCc1ccccc1: hydrogenation of the C=N bond; -89
FC(F)(F)CN=CCCc1ccccc1 + methane, C -> CCC=NCC(F)(F)F + toluene, Cc1ccccc1: exchange of groups with methane; 11
FC(F)(F)CN=CCS + hydrogen, [H][H] -> FC(F)(F)CNCCS: hydrogenation of the C=N bond; -90
FC(F)(F)CN=CCS + chlorine, ClCl -> FC(F)(F)C(Cl)N=CCS + hydrogen chloride, Cl: chlorination of a saturated carbon; -113
FC(F)(F)CN=CCS + chlorine, ClCl -> FC(F)(F)CN=CC(S)Cl + hydrogen chloride, Cl: chlorination of a saturated carbon; -107
FC(F)(F)CN=CCS + methane, C -> CC(F)(F)F + CN=CCS: exchange of groups with methane; 1
FCC=NCBr + chlorine, ClCl -> FC(Cl)C=NCBr + hydrogen chloride, Cl: chlorination of a saturated carbon; -124
FCC=NCBr + methane, C -> CC=NCBr + fluoromethane, CF: exchange of groups with methane; 8
FCC=NCBr + hydrogen chloride, Cl -> FCC=NCCl + hydrogen bromide, Br: exchange of bromine for chlorine; 9
FCC=NCBr + chlorine, ClCl -> FCC=NC(Cl)Br + hydrogen chloride, Cl: chlorination of a saturated carbon; -114